Effects of one substituent (calculated, isolated molecules, 298.15 K, ±0.5 kcal/mol):

**Bond dissociation enthalpy**

substituent,molecule,product,bond dissociation enthalpy (kcal/mol)
aminomethyl,NCCC(O)CS,NCCC(O)[CH]S + [H],94.0
cyclopropyl,OC(CS)CC1CC1,OC([CH]S)CC1CC1 + [H],94.2
nitro,O=[N+]([O-])CC(O)CS,O=[N+]([O-])CC(O)[CH]S + [H],94.2
hydroxymethyl,OCCC(O)CS,OCCC(O)[CH]S + [H],94.3
fluoro,OC(CF)CS,OC([CH]S)CF + [H],94.4
chloro,OC(CS)CCl,OC([CH]S)CCl + [H],94.5
methylthio,CSCC(O)CS,CSCC(O)[CH]S + [H],94.5
acetoxy,CC(=O)OCC(O)CS,CC(=O)OCC(O)[CH]S + [H],94.6
H,CC(O)CS,CC(O)[CH]S + [H],94.9
trifluoromethyl,OC(CS)CC(F)(F)F,OC([CH]S)CC(F)(F)F + [H],95.3
hydroxy,OCC(O)CS,OCC(O)[CH]S + [H],95.9
methoxycarbonyl,COC(=O)CC(O)CS,COC(=O)CC(O)[CH]S + [H],96.2

substituent,molecule,product,bond dissociation enthalpy (kcal/mol)
4-methoxyphenyl,COc1ccc(CC(CN)CC(=O)O)cc1,[CH2]C(CC(=O)O)Cc1ccc(OC)cc1 + [NH2],86.2
4-chlorophenyl,NCC(CC(=O)O)Cc1ccc(Cl)cc1,[NH2] + [CH2]C(CC(=O)O)Cc1ccc(Cl)cc1,86.5
cyanomethyl,N#CCCC(CN)CC(=O)O,[CH2]C(CCC#N)CC(=O)O + [NH2],86.5
nitro,NCC(CC(=O)O)C[N+](=O)[O-],[NH2] + [CH2]C(CC(=O)O)C[N+](=O)[O-],86.8
H,CC(CN)CC(=O)O,[CH2]C(C)CC(=O)O + [NH2],86.8
chloro,NCC(CCl)CC(=O)O,[NH2] + [CH2]C(CCl)CC(=O)O,87.4

**Deprotonation enthalpy**

substituent,molecule,product,deprotonation enthalpy (kcal/mol)
carboxymethyl,Nc1cc(CC(=O)O)n[nH]1,Nc1cc(CC(=O)O)n[n-]1,333.1
4-nitrophenyl,Nc1cc(-c2ccc([N+](=O)[O-])cc2)n[nH]1,Nc1cc(-c2ccc([N+](=O)[O-])cc2)n[n-]1,334.9
trifluoromethyl,Nc1cc(C(F)(F)F)n[nH]1,Nc1cc(C(F)(F)F)n[n-]1,339.4
methoxycarbonyl,COC(=O)c1cc(N)[nH]n1,COC(=O)c1cc(N)[n-]n1,342.1
chloro,Nc1cc(Cl)n[nH]1,Nc1cc(Cl)n[n-]1,343.9
fluoromethyl,Nc1cc(CF)n[nH]1,Nc1cc(CF)n[n-]1,346.8
aminomethyl,NCc1cc(N)[nH]n1,NCc1cc(N)[n-]n1,350.0
tert-butyl,CC(C)(C)c1cc(N)[nH]n1,CC(C)(C)c1cc(N)[n-]n1,351.8
isopropyl,CC(C)c1cc(N)[nH]n1,CC(C)c1cc(N)[n-]n1,352.9
H,Nc1ccn[nH]1,Nc1ccn[n-]1,353.4
ethyl,CCc1cc(N)[nH]n1,CCc1cc(N)[n-]n1,353.6
dimethylamino,CN(C)c1cc(N)[nH]n1,CN(C)c1cc(N)[n-]n1,353.8